Effects of one substituent, computed (isolated molecules, 298.15 K, ±0.6 kcal/mol)

Bond dissociation enthalpy

substituent: molecule, product, bond dissociation enthalpy (kcal/mol)
ethyl: CCCCCCCCN, [CH2]CCCC + [CH2]CCN, 88.0
cyclopropyl: NCCCCCCC1CC1, [CH2]CCN + [CH2]CCC1CC1, 88.1
dimethylamino: CN(C)CCCCCCN, [CH2]CCN(C)C + [CH2]CCN, 88.3
carboxy: NCCCCCCC(=O)O, [CH2]CCN + [CH2]CCC(=O)O, 88.4
isopropyl: CC(C)CCCCCCN, [CH2]CCC(C)C + [CH2]CCN, 88.5
mercapto: NCCCCCCS, [CH2]CCN + [CH2]CCS, 88.5
amino: NCCCCCCN, [CH2]CCN + [CH2]CCN, 88.6
aminomethyl: NCCCCCCCN, [CH2]CCN + [CH2]CCCN, 88.6
fluoro: NCCCCCCF, [CH2]CCN + [CH2]CCF, 88.6
acetyl: CC(=O)CCCCCCN, [CH2]CCC(C)=O + [CH2]CCN, 88.6
phenyl: NCCCCCCc1ccccc1, [CH2]CCN + [CH2]CCc1ccccc1, 88.6
hydroxymethyl: NCCCCCCCO, [CH2]CCN + [CH2]CCCO, 88.6
methyl: CCCCCCCN, [CH2]CCC + [CH2]CCN, 88.6
vinyl: C=CCCCCCCN, [CH2]CCC=C + [CH2]CCN, 88.6
tert-butyl: CC(C)(C)CCCCCCN, [CH2]CCC(C)(C)C + [CH2]CCN, 88.6
methylthio: CSCCCCCCN, [CH2]CCSC + [CH2]CCN, 88.7
carbamoyl: NCCCCCCC(N)=O, [CH2]CCN + [CH2]CCC(N)=O, 88.7
methoxycarbonyl: COC(=O)CCCCCCN, [CH2]CCC(=O)OC + [CH2]CCN, 88.7
formyl: NCCCCCCC=O, [CH2]CCN + [CH2]CCC=O, 88.8
benzyl: NCCCCCCCc1ccccc1, [CH2]CCN + [CH2]CCCc1ccccc1, 88.8
methoxy: COCCCCCCN, [CH2]CCOC + [CH2]CCN, 88.9
ethynyl: C#CCCCCCCN, C#CCC[CH2] + [CH2]CCN, 89.0
chloro: NCCCCCCCl, [CH2]CCN + [CH2]CCCl, 89.0
acetoxy: CC(=O)OCCCCCCN, [CH2]CCOC(C)=O + [CH2]CCN, 89.1
trifluoromethyl: NCCCCCCC(F)(F)F, [CH2]CCN + [CH2]CCC(F)(F)F, 89.1
methylsulfonyl: CS(=O)(=O)CCCCCCN, [CH2]CCS(C)(=O)=O + [CH2]CCN, 89.1
cyano: N#CCCCCCCN, [CH2]CCC#N + [CH2]CCN, 89.1
bromo: NCCCCCCBr, [CH2]CCN + [CH2]CCBr, 89.2
nitro: NCCCCCC[N+](=O)[O-], [CH2]CCN + [CH2]CC[N+](=O)[O-], 89.4
hydroxy: NCCCCCCO, [CH2]CCN + [CH2]CCO, 91.1
acetamido: CC(=O)NCCCCCCN, [CH2]CCNC(C)=O + [CH2]CCN, 91.1

substituent: molecule, product, bond dissociation enthalpy (kcal/mol)
acetoxy: CC(=O)OCC(=O)N(C)CC(=O)O, C[N]C(=O)COC(C)=O + [CH2]C(=O)O, 84.8
mercapto: CN(CC(=O)O)C(=O)CS, C[N]C(=O)CS + [CH2]C(=O)O, 84.9
trifluoromethyl: CN(CC(=O)O)C(=O)CC(F)(F)F, C[N]C(=O)CC(F)(F)F + [CH2]C(=O)O, 85.1
cyclopropyl: CN(CC(=O)O)C(=O)CC1CC1, C[N]C(=O)CC1CC1 + [CH2]C(=O)O, 85.2
methyl: CCC(=O)N(C)CC(=O)O, CCC(=O)[N]C + [CH2]C(=O)O, 85.3
bromo: CN(CC(=O)O)C(=O)CBr, C[N]C(=O)CBr + [CH2]C(=O)O, 85.3
tert-butyl: CN(CC(=O)O)C(=O)CC(C)(C)C, C[N]C(=O)CC(C)(C)C + [CH2]C(=O)O, 85.3
ethynyl: C#CCC(=O)N(C)CC(=O)O, C#CCC(=O)[N]C + [CH2]C(=O)O, 85.3
amino: CN(CC(=O)O)C(=O)CN, C[N]C(=O)CN + [CH2]C(=O)O, 85.3
nitro: CN(CC(=O)O)C(=O)C[N+](=O)[O-], C[N]C(=O)C[N+](=O)[O-] + [CH2]C(=O)O, 85.4
chloro: CN(CC(=O)O)C(=O)CCl, C[N]C(=O)CCl + [CH2]C(=O)O, 85.4
ethyl: CCCC(=O)N(C)CC(=O)O, CCCC(=O)[N]C + [CH2]C(=O)O, 85.4
H: CC(=O)N(C)CC(=O)O, C[N]C(C)=O + [CH2]C(=O)O, 85.5
phenyl: CN(CC(=O)O)C(=O)Cc1ccccc1, C[N]C(=O)Cc1ccccc1 + [CH2]C(=O)O, 85.5
fluoro: CN(CC(=O)O)C(=O)CF, C[N]C(=O)CF + [CH2]C(=O)O, 85.6
isopropyl: CC(C)CC(=O)N(C)CC(=O)O, C[N]C(=O)CC(C)C + [CH2]C(=O)O, 85.7
methylthio: CSCC(=O)N(C)CC(=O)O, C[N]C(=O)CSC + [CH2]C(=O)O, 85.7
aminomethyl: CN(CC(=O)O)C(=O)CCN, C[N]C(=O)CCN + [CH2]C(=O)O, 85.8
propargyl: C#CCCC(=O)N(C)CC(=O)O, C#CCCC(=O)[N]C + [CH2]C(=O)O, 86.0
cyano: CN(CC(=O)O)C(=O)CC#N, C[N]C(=O)CC#N + [CH2]C(=O)O, 86.1
methoxy: COCC(=O)N(C)CC(=O)O, C[N]C(=O)COC + [CH2]C(=O)O, 86.3
methylsulfonyl: CN(CC(=O)O)C(=O)CS(C)(=O)=O, C[N]C(=O)CS(C)(=O)=O + [CH2]C(=O)O, 86.4
vinyl: C=CCC(=O)N(C)CC(=O)O, C=CCC(=O)[N]C + [CH2]C(=O)O, 86.4
methoxycarbonyl: COC(=O)CC(=O)N(C)CC(=O)O, C[N]C(=O)CC(=O)OC + [CH2]C(=O)O, 86.4
formyl: CN(CC(=O)O)C(=O)CC=O, C[N]C(=O)CC=O + [CH2]C(=O)O, 86.5
hydroxymethyl: CN(CC(=O)O)C(=O)CCO, C[N]C(=O)CCO + [CH2]C(=O)O, 86.5
carboxy: CN(CC(=O)O)C(=O)CC(=O)O, C[N]C(=O)CC(=O)O + [CH2]C(=O)O, 86.5
carbamoyl: CN(CC(=O)O)C(=O)CC(N)=O, C[N]C(=O)CC(N)=O + [CH2]C(=O)O, 86.6
hydroxy: CN(CC(=O)O)C(=O)CO, C[N]C(=O)CO + [CH2]C(=O)O, 86.8
acetamido: CC(=O)NCC(=O)N(C)CC(=O)O, C[N]C(=O)CNC(C)=O + [CH2]C(=O)O, 86.8
benzyl: CN(CC(=O)O)C(=O)CCc1ccccc1, C[N]C(=O)CCc1ccccc1 + [CH2]C(=O)O, 87.0
dimethylamino: CN(C)CC(=O)N(C)CC(=O)O, C[N]C(=O)CN(C)C + [CH2]C(=O)O, 87.1
acetyl: CC(=O)CC(=O)N(C)CC(=O)O, C[N]C(=O)CC(C)=O + [CH2]C(=O)O, 87.7

Deprotonation enthalpy

substituent: molecule, product, deprotonation enthalpy (kcal/mol)
nitro: O=[N+]([O-])CC#CCO, O=[N+]([O-])[CH-]C#CCO, 335.7
formyl: O=CCC#CCO, O=C[CH-]C#CCO, 341.5
carboxy: O=C(O)CC#CCO, O=C(O)[CH-]C#CCO, 344.0
cyano: N#CCC#CCO, N#C[CH-]C#CCO, 344.5
acetyl: CC(=O)CC#CCO, CC(=O)[CH-]C#CCO, 345.0
methylsulfonyl: CS(=O)(=O)CC#CCO, CS(=O)(=O)[CH-]C#CCO, 345.1
methoxycarbonyl: COC(=O)CC#CCO, COC(=O)[CH-]C#CCO, 348.5
carbamoyl: NC(=O)CC#CCO, NC(=O)[CH-]C#CCO, 350.1